**Geometry, calculated (isolated molecules, Å, at the energy minimum)**

**C[C@@]1(C(=O)[C@H]2CCCCCS2)CNCS1, C11H19NOS2**

Rotational constants (GHz): 0.820, 0.371, 0.321

34
C[C@@]1(C(=O)[C@H]2CCCCCS2)CNCS1 C11H19NOS2
H 0.085 2.659 3.166
H -1.678 1.667 -2.359
C 2.592 0.567 2.110
H 0.476 -2.712 -3.296
S 0.412 -0.499 -2.336
C 1.787 1.869 2.099
H 1.250 -2.710 -1.690
O -2.574 -0.240 0.238
C 0.400 -2.361 -2.270
H 0.346 0.947 3.397
H -3.126 0.663 -2.232
S 0.470 -1.048 1.213
H 3.644 0.802 1.923
C -1.313 -0.397 -1.765
N -0.839 -2.782 -1.674
C 0.358 1.739 2.646
C -0.321 0.453 0.544
H 0.417 0.872 -0.138
H -2.062 -1.902 -3.110
C -0.729 1.458 1.608
H 2.790 -1.396 1.244
H -0.993 2.386 1.091
C 2.190 -0.497 1.098
H 2.346 -0.158 0.072
H 1.776 2.299 1.093
H 2.539 0.138 3.113
C -1.487 -0.071 -0.269
H -1.633 1.104 2.103
H -0.729 -2.772 -0.666
H -2.773 -1.984 -1.483
C -1.856 -1.814 -2.042
H -2.014 0.468 -3.609
H 2.331 2.582 2.721
C -2.082 0.671 -2.542

**C[C@@]1(C(=O)C[C@@]2(Br)CCC[C@@H](F)C2)CN1, C11H17BrFNO**

Rotational constants (GHz): 0.658, 0.280, 0.232

32
C[C@@]1(C(=O)C[C@@]2(Br)CCC[C@@H](F)C2)CN1 C11H17BrFNO
N -3.720 1.169 -0.554
H 3.134 -0.624 2.090
H 4.283 1.265 1.020
H -3.474 -1.495 0.769
C 3.239 1.074 0.772
H 2.734 2.040 0.685
C 3.121 0.301 -0.539
C -2.837 0.004 -0.636
H -2.958 -2.149 -0.792
H -4.503 -1.306 -0.645
C -3.470 -1.319 -0.307
H 0.694 -0.577 2.412
H 0.603 0.962 1.542
H -0.987 -1.551 0.757
H -0.622 -1.568 -0.944
H -2.501 1.349 -2.360
H 3.681 -0.634 -0.470
F 2.644 1.053 3.066
C -3.249 0.742 -1.868
C 1.130 0.008 1.602
C 0.931 -0.703 0.269
H 3.563 0.877 -1.351
C -1.411 0.267 -0.245
C 2.588 0.300 1.894
H -3.997 0.287 -2.502
O -1.011 1.408 -0.126
H 1.135 0.944 -1.033
C -0.539 -0.956 -0.042
H 1.580 -0.595 -1.775
H -3.149 1.958 -0.258
C 1.663 0.003 -0.866
Br 1.703 -2.535 0.440

**C[C@@]1(C(=O)C[C@@]2(Br)CCC[C@H](F)C2)CN1, C11H17BrFNO**

Rotational constants (GHz): 0.775, 0.277, 0.233

32
C[C@@]1(C(=O)C[C@@]2(Br)CCC[C@H](F)C2)CN1 C11H17BrFNO
Br 1.420 1.132 -2.512
C -2.456 0.049 -2.448
C -0.973 1.444 -0.952
C 0.387 -0.177 1.382
H 0.541 -1.554 -1.805
H -0.578 2.452 -0.823
N 0.608 -0.651 3.826
C -2.017 1.443 -2.054
H -3.137 0.125 -3.295
C 1.295 -0.382 2.561
H 3.071 0.145 3.593
H 2.120 -2.168 3.578
H 1.441 1.351 0.365
H 1.914 -0.261 -0.082
C 1.040 0.362 0.126
H -0.731 -0.430 -3.642
C -0.320 -0.921 -1.585
H -1.599 -1.837 -3.046
F -1.516 2.085 -3.187
H 3.246 0.203 1.836
H -1.490 1.163 -0.031
C 2.570 0.409 2.665
C 1.229 -1.765 3.118
H -3.014 -0.380 -1.612
H -2.873 2.036 -1.728
C 0.171 0.447 -1.125
O -0.793 -0.457 1.466
H 0.581 -2.474 2.619
H 2.366 1.480 2.687
H -0.389 -0.670 3.625
H -0.855 -1.364 -0.741
C -1.260 -0.836 -2.779

**C[C@@]1(C(=O)C[C@]2(Br)CCC[C@@H](F)C2)CN1, C11H17BrFNO**

Rotational constants (GHz): 0.887, 0.314, 0.297

32
C[C@@]1(C(=O)C[C@]2(Br)CCC[C@@H](F)C2)CN1 C11H17BrFNO
C 0.542 -0.832 0.670
H 1.769 3.124 2.445
H -3.540 -1.823 -1.288
C -0.532 -0.375 -0.322
C -2.754 -1.071 -1.345
C -1.690 -1.367 -0.298
C 1.720 0.115 0.796
H 0.602 -1.100 -1.956
H 0.940 -1.780 0.301
H 1.412 -0.440 3.598
H -2.117 -1.395 0.705
H 2.130 2.697 0.693
H -3.213 -0.104 -1.141
H -1.259 -2.356 -0.495
C 2.130 2.397 1.731
F -1.567 1.227 -2.795
C -1.013 -0.052 -2.834
N 3.212 1.540 2.203
C 1.157 0.575 3.290
O 2.540 0.181 -0.101
H 0.070 -1.009 1.634
H 3.763 1.265 1.393
H 1.465 1.252 4.084
H 0.077 0.647 3.171
C 0.023 -0.197 -1.733
C 1.873 0.959 2.025
H -2.880 -0.831 -3.499
H -1.726 -2.049 -2.968
Br -1.214 1.363 0.345
H -0.508 -0.132 -3.798
H 0.723 0.634 -1.773
C -2.136 -1.062 -2.737